Computed reaction energies (gas phase, 298.15 K, ±0.03 eV)

reaction: ΔH (eV); ΔG (eV); log10 K
CS(=O)(=O)C(Cl)OC(=O)CC=O + hydrogen chloride, Cl = CS(=O)(=O)COC(=O)CC=O + chlorine, ClCl: 1.056; 1.041; -17.6
CS(=O)(=O)CO + O=CCC(=O)O = CS(=O)(=O)COC(=O)CC=O + water, O: -0.021; 0.086; -1.5
CN=CCC(=O)OCS(C)(=O)=O + water, O = CS(=O)(=O)COC(=O)CC=O + methylamine, CN: 0.227; 0.173; -2.9
propanal, CCC=O + CS(=O)(=O)COC=O = CS(=O)(=O)COC(=O)CC=O + methane, C: -0.360; -0.255; 4.3
NCCC(=O)OCS(=O)(=O)CCl + hydrogen chloride, Cl = CS(=O)(=O)COC(=O)CCN + chlorine, ClCl: 0.948; 0.918; -15.5
CS(=O)(=O)CO + NCCC(=O)O = CS(=O)(=O)COC(=O)CCN + water, O: -0.043; 0.061; -1.0
CCC(=O)OCS(C)(=O)=O + methylamine, CN = CS(=O)(=O)COC(=O)CCN + methane, C: -0.301; -0.171; 2.9
CS(=O)(=O)C(Cl)OC(=O)CCN + hydrogen chloride, Cl = CS(=O)(=O)COC(=O)CCN + chlorine, ClCl: 0.984; 0.991; -16.8
O=C(CCO)OCS(=O)(=O)CCl + hydrogen chloride, Cl = CS(=O)(=O)COC(=O)CCO + chlorine, ClCl: 0.867; 0.880; -14.9
CS(=O)(=O)COC(=O)C(Cl)CO + hydrogen chloride, Cl = CS(=O)(=O)COC(=O)CCO + chlorine, ClCl: 1.115; 1.086; -18.4
CS(=O)(=O)COC(=O)CC=O + hydrogen, [H][H] = CS(=O)(=O)COC(=O)CCO: -0.952; -0.535; 9.0
CS(=O)(=O)CO + O=C(O)CCO = CS(=O)(=O)COC(=O)CCO + water, O: -0.040; 0.068; -1.2
O=C(CCl)OCS(=O)(=O)CCl + hydrogen chloride, Cl = CS(=O)(=O)COC(=O)CCl + chlorine, ClCl: 0.996; 0.960; -16.2
CS(=O)(=O)C(Cl)OC(=O)CCl + hydrogen chloride, Cl = CS(=O)(=O)COC(=O)CCl + chlorine, ClCl: 1.093; 1.080; -18.3
chloroethane, CCCl + CS(=O)(=O)COC=O = CS(=O)(=O)COC(=O)CCl + methane, C: -0.194; -0.103; 1.7
CS(=O)(=O)CO + O=C(O)CCl = CS(=O)(=O)COC(=O)CCl + water, O: 0.031; 0.115; -2.0
CS(=O)(=O)COC(=O)C(F)Cl + hydrogen chloride, Cl = CS(=O)(=O)COC(=O)CF + chlorine, ClCl: 1.144; 1.107; -18.7
CCF + CS(=O)(=O)COC=O = CS(=O)(=O)COC(=O)CF + methane, C: -0.172; -0.087; 1.5
CS(=O)(=O)CO + O=C(O)CF = CS(=O)(=O)COC(=O)CF + water, O: 0.040; 0.112; -1.9
CC(=O)OCS(C)(=O)=O + fluoromethane, CF = CS(=O)(=O)COC(=O)CF + methane, C: 0.026; 0.099; -1.7
CS(=O)(=O)COC(=O)C=O + hydrogen, [H][H] = CS(=O)(=O)COC(=O)CO: -1.121; -0.730; 12.3
CC(=O)OCS(C)(=O)=O + methanol, CO = CS(=O)(=O)COC(=O)CO + methane, C: -0.171; -0.064; 1.1
O=C(CO)OCS(=O)(=O)CCl + hydrogen chloride, Cl = CS(=O)(=O)COC(=O)CO + chlorine, ClCl: 0.944; 0.932; -15.8
CS(=O)(=O)COC(=O)C(O)Cl + hydrogen chloride, Cl = CS(=O)(=O)COC(=O)CO + chlorine, ClCl: 1.295; 1.251; -21.1